Conformers of C[C@@H]([P@@](C)CN(C)C)[C@](Cl)(CCl)N1CCCCC1, calculated (gas phase, atoms numbered as in the SMILES, hydrogens last, ±0.4 kJ/mol)

conformer,shape,relative energy (kJ/mol)
1,C1-C2-P3-C4 -74°; C2-P3-C5-N6 153°; P3-C5-N6-C7 65°; C1-C2-C9-Cl10 67°; C2-C9-C11-Cl12 -74°; C9 on N13 equatorial,0.0
2,C1-C2-P3-C4 -138°; C2-P3-C5-N6 89°; P3-C5-N6-C7 -165°; C1-C2-C9-Cl10 -159°; C2-C9-C11-Cl12 -71°; C9 on N13 equatorial,2.5
3,C1-C2-P3-C4 -76°; C2-P3-C5-N6 77°; P3-C5-N6-C7 70°; C1-C2-C9-Cl10 64°; C2-C9-C11-Cl12 88°; C9 on N13 equatorial,9.7
4,C1-C2-P3-C4 -47°; C2-P3-C5-N6 -48°; P3-C5-N6-C7 -82°; C1-C2-C9-Cl10 -146°; C2-C9-C11-Cl12 -67°; C9 on N13 equatorial,23.0
5,C1-C2-P3-C4 -74°; C2-P3-C5-N6 73°; P3-C5-N6-C7 -168°; C1-C2-C9-Cl10 62°; C2-C9-C11-Cl12 155°,29.3